**Reaction enthalpies from bond strengths (calculated, isolated molecules, 298.15 K, bond dissociation enthalpies in kcal/mol, ±0.6 kcal/mol)**

CCc1cccc(NC(=O)CN)c1 + F (hydrogen fluoride) → CCc1cccc(NC(=O)CF)c1 + N (ammonia); broken C-N in CCc1cccc(NC(=O)CN)c1 84.5, F-H in F (hydrogen fluoride) 136.3; formed C-F in CCc1cccc(NC(=O)CF)c1 108.3, N-H in N (ammonia) 107.2; ΔH 220.8 - 215.5 = 5.3 kcal/mol